## Bonds broken and formed (computed, gas phase, 298.15 K, bond dissociation enthalpies in kJ/mol, ±3 kJ/mol)

O=C(O)c1nc(S(=O)(=O)c2nnc[nH]2)n[nH]1 + Cl -> O=C(O)Cl + O=S(=O)(c1nc[nH]n1)c1nnc[nH]1
Broken: C-C in O=C(O)c1nc(S(=O)(=O)c2nnc[nH]2)n[nH]1 458.8, Cl-H in Cl 431.1
Formed: C-Cl in O=C(O)Cl 352.0, C-H in O=S(=O)(c1nc[nH]n1)c1nnc[nH]1 499.8
ΔH = 889.9 - 851.8 = 38.1 kJ/mol